## Bond lengths and angles (calculated, gas phase, atoms numbered as in the SMILES, hydrogens last)

### C=C/C=C\N(C)COC

bond: length (Å)
- C1=C2: 1.342
- C2-C3: 1.451
- C3=C4: 1.354
- C4-N5: 1.378
- N5-C6: 1.446
- N5-C7: 1.433
- C7-O8: 1.410
- O8-C9: 1.414
- C1-H10: 1.079
- C1-H11: 1.082
- C2-H12: 1.080
- C3-H13: 1.083
- C4-H14: 1.083
- C6-H15: 1.088
- C6-H16: 1.093
- C6-H17: 1.088
- C7-H18: 1.094
- C7-H19: 1.088
- C9-H20: 1.095
- C9-H21: 1.085
- C9-H22: 1.092

angle: value (degrees)
- C1-C2-C3: 122.6
- C2-C3-C4: 131.7
- C3-C4-N5: 132.0
- C4-N5-C6: 121.8
- C4-N5-C7: 118.6
- C6-N5-C7: 115.8
- N5-C7-O8: 114.7
- C7-O8-C9: 112.7

### COC(=O)c1cc(C(C)=O)c(Cl)o1

bond: length (Å)
- C1-O2: 1.433
- O2-C3: 1.339
- C3=O4: 1.203
- C3-C5: 1.468
- C5:C6: 1.354
- C6:C7: 1.432
- C7-C8: 1.479
- C8-C9: 1.503
- C8=O10: 1.215
- C7:C11: 1.370
- C11-Cl12: 1.690
- C11:O13: 1.340
- O13:C5: 1.370
- C1-H14: 1.087
- C1-H15: 1.083
- C1-H16: 1.086
- C6-H17: 1.075
- C9-H18: 1.090
- C9-H19: 1.085
- C9-H20: 1.090

angle: value (degrees)
- C1-O2-C3: 114.0
- O2-C3-O4: 125.0
- O2-C3-C5: 110.2
- O4-C3-C5: 124.8
- C3-C5-C6: 133.3
- C3-C5-O13: 116.1
- C6-C5-O13: 110.5
- C5-C6-C7: 106.6
- C6-C7-C8: 123.9
- C6-C7-C11: 104.7
- C8-C7-C11: 131.5
- C7-C8-C9: 119.5
- C7-C8-O10: 118.7
- C9-C8-O10: 121.8

### COC(=O)[C@@H]1CO[C@H](C2CC2)C1

bond: length (Å)
- C1-O2: 1.433
- O2-C3: 1.342
- C3=O4: 1.205
- C3-C5: 1.503
- C5-C6: 1.526
- C6-O7: 1.419
- O7-C8: 1.434
- C8-C9: 1.505
- C9-C10: 1.498
- C10-C11: 1.507
- C8-C12: 1.530
- C12-C5: 1.528
- C11-C9: 1.499
- C1-H13: 1.083
- C1-H14: 1.087
- C1-H15: 1.086
- C5-H16: 1.088
- C6-H17: 1.088
- C6-H18: 1.094
- C8-H19: 1.094
- C9-H20: 1.083
- C10-H21: 1.079
- C10-H22: 1.079
- C11-H23: 1.080
- C11-H24: 1.079
- C12-H25: 1.090
- C12-H26: 1.088

angle: value (degrees)
- C1-O2-C3: 114.3
- O2-C3-O4: 123.4
- O2-C3-C5: 111.9
- O4-C3-C5: 124.6
- C3-C5-C6: 112.3
- C3-C5-C12: 113.0
- C6-C5-C12: 100.0
- C5-C6-O7: 105.1
- C6-O7-C8: 109.8
- O7-C8-C9: 110.8
- O7-C8-C12: 106.0
- C9-C8-C12: 113.3
- C8-C9-C10: 120.2
- C8-C9-C11: 119.7

### CCO[C@@H](Sc1cncnn1)c1ncnc(N(C)C)c1C(N)=O

bond: length (Å)
- C1-C2: 1.506
- C2-O3: 1.432
- O3-C4: 1.393
- C4-S5: 1.816
- S5-C6: 1.755
- C6:C7: 1.407
- C7:N8: 1.314
- N8:C9: 1.345
- C9:N10: 1.322
- N10:N11: 1.339
- C4-C12: 1.517
- C12:N13: 1.343
- N13:C14: 1.326
- C14:N15: 1.324
- N15:C16: 1.346
- C16-N17: 1.349
- N17-C18: 1.454
- N17-C19: 1.451
- C16:C20: 1.430
- C20-C21: 1.505
- C21-N22: 1.365
- C21=O23: 1.217
- N11:C6: 1.325
- C20:C12: 1.386
- C1-H24: 1.089
- C1-H25: 1.088
- C1-H26: 1.088
- C2-H27: 1.094
- C2-H28: 1.093
- C4-H29: 1.091
- C7-H30: 1.083
- C9-H31: 1.080
- C14-H32: 1.083
- C18-H33: 1.084
- C18-H34: 1.087
- C18-H35: 1.092
- C19-H36: 1.089
- C19-H37: 1.086
- C19-H38: 1.088
- N22-H39: 1.007
- N22-H40: 1.007

angle: value (degrees)
- C1-C2-O3: 107.5
- C2-O3-C4: 111.7
- O3-C4-S5: 109.0
- O3-C4-C12: 114.4
- S5-C4-C12: 106.8
- C4-S5-C6: 99.7
- S5-C6-C7: 118.7
- S5-C6-N11: 119.9
- C7-C6-N11: 121.3
- C6-C7-N8: 120.6
- C7-N8-C9: 114.7
- N8-C9-N10: 126.8
- C9-N10-N11: 118.3
- N10-N11-C6: 118.3